A distorted molecule, computed positions (Å) and forces (kJ/mol/Å, ±0.9). Atoms in the order of the SMILES, hydrogens last

N#C[C@H]1C=CCC[C@H]1c1ccc(N)cc1:

Energy above the relaxed shape: 516.5 kJ/mol

Positions:
N1 0.088 -1.146 2.976
C2 0.555 -1.272 1.889
C3 0.976 -1.674 0.556
C4 0.948 -3.085 0.243
C5 0.065 -3.764 -0.397
C6 -1.242 -2.924 -0.990
C7 -1.455 -1.392 -0.492
C8 0.124 -0.800 -0.541
C9 0.087 0.687 -0.176
C10 1.004 1.443 -0.933
C11 1.084 2.708 -0.620
C12 0.193 3.422 0.215
N13 0.414 4.693 0.483
C14 -0.757 2.615 0.788
C15 -0.904 1.225 0.657
H16 2.032 -1.394 0.461
H17 1.612 -3.895 0.793
H18 -0.200 -4.726 -0.650
H19 -2.225 -3.510 -0.865
H20 -0.881 -2.886 -2.195
H21 -1.958 -0.931 -1.326
H22 -1.760 -1.478 0.399
H23 0.624 -1.081 -1.644
H24 1.893 0.995 -1.565
H25 1.985 3.271 -1.072
H26 -0.247 5.159 1.080
H27 1.120 5.235 0.195
H28 -1.424 3.079 1.394
H29 -1.557 0.628 0.945

Forces:
N1 130.2 -3.3 -276.5
C2 -159.9 -62.9 310.0
C3 23.2 265.2 -167.2
C4 263.4 -433.7 306.9
C5 -594.1 384.0 -213.3
C6 132.9 -3.0 -213.7
C7 673.4 -239.1 -795.9
C8 -124.6 -168.4 -1.6
C9 9.3 -263.5 -211.0
C10 140.0 -336.5 17.1
C11 259.0 541.9 -91.8
C12 157.0 -372.9 -136.0
N13 -355.4 91.1 239.0
C14 -74.0 -75.8 20.5
C15 810.0 533.7 -470.4
H16 -15.1 42.8 -2.3
H17 -25.2 232.0 -81.2
H18 89.5 -231.6 10.0
H19 159.5 60.0 -35.5
H20 -154.7 -8.8 279.8
H21 -73.6 53.7 60.7
H22 -279.5 32.1 638.8
H23 -136.5 96.4 280.9
H24 -223.0 53.9 119.9
H25 -154.0 -47.9 66.0
H26 12.3 -1.5 -3.3
H27 287.7 155.0 -149.2
H28 -198.6 138.0 181.0
H29 -579.1 -430.6 318.2